Bond strengths (calculated, isolated molecules, 298.15 K, machine-learned potential, ±0.5 kcal/mol):

C=CCC1=NNCC1

bond	radicals formed	bond dissociation enthalpy (kcal/mol)
C-H	C=C[CH]C1=NNCC1 + hydrogen atom ([H])	74.8
C-H	C=CCC1=NNC[CH]1 + hydrogen atom ([H])	82.2
C-C	vinyl radical ([CH]=C) + [CH2]C1=NNCC1	83.9
N-H	C=CCC1=N[N]CC1 + hydrogen atom ([H])	86.1
C-H	C=CCC1=NN[CH]C1 + hydrogen atom ([H])	90.0
C-C	allyl radical ([CH2]C=C) + [C]1=NNCC1	90.1
C-H	C=[C]CC1=NNCC1 + hydrogen atom ([H])	108.6
C-H	[CH]=CCC1=NNCC1 + hydrogen atom ([H])	111.3

CC#CC1=NNCC1

bond	radicals formed	bond dissociation enthalpy (kcal/mol)
C-H	CC#CC1=NNC[CH]1 + hydrogen atom ([H])	82.6
N-H	CC#CC1=N[N]CC1 + hydrogen atom ([H])	83.3
C-H	[CH2]C#CC1=NNCC1 + hydrogen atom ([H])	86.9
C-H	CC#CC1=NN[CH]C1 + hydrogen atom ([H])	89.2
C-C	methyl radical ([CH3]) + [C]#CC1=NNCC1	117.4
C-C	[C]#CC + [C]1=NNCC1	139.3

CC(=O)CC1=NNCC1

bond	radicals formed	bond dissociation enthalpy (kcal/mol)
C-C	acetyl radical (C[C]=O) + [CH2]C1=NNCC1	66.9
C-H	CC(=O)[CH]C1=NNCC1 + hydrogen atom ([H])	77.5
C-H	CC(=O)CC1=NNC[CH]1 + hydrogen atom ([H])	82.0
C-C	methyl radical ([CH3]) + O=[C]CC1=NNCC1	84.7
N-H	CC(=O)CC1=N[N]CC1 + hydrogen atom ([H])	86.1
C-H	CC(=O)CC1=NN[CH]C1 + hydrogen atom ([H])	90.0
C-H	[CH2]C(=O)CC1=NNCC1 + hydrogen atom ([H])	96.0
C-C	[CH2]C(C)=O + [C]1=NNCC1	99.0